**Geometry, computed (gas phase, Å, at the energy minimum)**

CS[C@@H]1C=C(c2ccc(F)cc2)C1, C11H11FS

Rotational constants (GHz): 2.318, 0.274, 0.268

24
C11H11FS
C 1.32 -0.02 2.33
H 1.85 -0.79 2.90
H 1.30 2.80 1.31
F -2.04 -1.41 -4.40
C -1.44 -1.16 -3.23
C 0.49 -0.49 -2.01
C -0.12 -0.75 -3.23
H -2.09 -1.17 0.07
H -0.30 2.42 1.99
H -3.20 -1.64 -2.11
S 1.50 1.48 3.32
C 1.66 0.03 0.86
H -0.40 -1.46 2.22
H 0.41 -0.64 -4.16
H 2.57 0.28 0.34
C -0.21 -0.64 -0.81
H -0.90 0.25 2.14
C -0.11 -0.46 1.89
H 0.73 3.63 2.77
H 1.53 -0.17 -1.99
C -1.54 -1.06 -0.85
C 0.73 2.69 2.23
C 0.43 -0.37 0.47
C -2.17 -1.32 -2.06

CCO[C@@]1(O)[C@@](C)(/C=N\O)[C@@H](Cl)C[C@@H](B(O)O)[C@]1(O)OC, C11H21BClNO7

Rotational constants (GHz): 0.347, 0.280, 0.185

42
C11H21BClNO7
C -0.39 -0.86 -0.82
C 0.88 0.31 1.19
H 1.05 2.42 1.67
C -1.58 3.63 -0.25
O -0.58 -0.65 -2.24
H 0.50 3.07 -0.37
H -0.43 2.69 -1.82
B -0.08 -3.40 -1.28
C 1.80 -0.92 1.17
H 2.31 1.42 2.36
H 0.29 -2.42 1.41
H 0.56 -4.56 0.15
H -1.95 -1.95 -0.49
C -0.27 0.11 2.16
O 0.06 -4.60 -0.66
C 0.26 0.44 -0.25
H -1.60 3.66 0.84
H -0.84 -2.50 -2.77
N -0.43 0.45 3.39
H 0.98 0.54 -2.00
H 2.35 1.79 0.63
O -0.85 -3.39 -2.40
H -2.54 3.27 -0.60
H 2.64 -0.70 0.51
C 1.10 -2.18 0.71
H -2.01 0.86 -2.03
H 0.32 1.27 4.86
C 1.70 1.57 1.48
H -2.64 -0.71 -2.55
H -1.67 0.26 -3.67
C -1.81 -0.01 -2.63
H 1.82 -3.00 0.76
H -1.14 -0.40 1.79
O -1.61 -1.10 -0.19
C 0.57 -2.05 -0.72
O 0.64 1.14 3.96
H 1.42 -1.82 -1.37
O 1.29 0.77 -1.12
C -0.47 2.72 -0.72
Cl 2.53 -1.23 2.77
O -0.76 1.42 -0.21
H -1.42 4.64 -0.63

COc1cc(Br)cc(C2CC2)c1, C10H11BrO

Rotational constants (GHz): 0.648, 0.520, 0.296

23
C10H11BrO
C 0.51 0.01 1.60
H -2.98 -0.98 -2.85
C -0.39 -0.32 -0.63
H -0.66 -1.68 1.02
H 2.39 0.36 3.47
H -2.02 0.56 -2.69
H 0.07 -0.67 -3.33
H 1.32 -0.33 4.71
C -0.79 -1.25 -3.02
C 0.18 0.89 -1.03
O 0.61 -0.51 2.85
H 1.66 1.83 1.89
Br 1.68 3.26 -0.65
H 0.91 1.22 3.95
C -0.22 -0.75 0.68
C 1.35 0.24 3.79
H -1.58 -2.06 -1.13
C 0.90 1.62 -0.11
C 1.09 1.21 1.21
H -0.89 -2.22 -3.50
H 0.07 1.26 -2.04
C -2.03 -0.52 -2.63
C -1.18 -1.16 -1.57

C=C[C@@H](O)[C@H](O)CS(C)(=O)=O, C6H12O4S

Rotational constants (GHz): 1.611, 0.573, 0.483

23
C6H12O4S
C 1.66 -0.69 -1.44
H 1.47 -0.70 -3.54
H -1.51 -1.20 0.24
H 2.30 -1.62 1.51
H 0.58 -2.05 -2.64
H 0.90 0.63 0.75
S -1.98 0.96 0.90
H 0.80 -2.23 -0.25
H 2.31 0.18 -1.42
C -1.38 2.50 0.29
H -1.54 2.55 -0.78
O -1.69 0.91 2.32
C -0.97 -0.26 0.10
C 0.42 -0.36 0.71
H -0.95 -0.02 -0.96
O 2.54 -1.48 0.59
C 1.21 -1.17 -2.60
H -0.33 2.61 0.54
O 0.37 -0.93 2.00
C 1.33 -1.28 -0.11
H -0.22 -0.39 2.54
H -1.96 3.26 0.80
O -3.33 0.80 0.45

CN(/C=N\O)[C@@H]1CCC[C@@H]1C#N, C8H13N3O

Rotational constants (GHz): 1.221, 0.784, 0.704

25
C8H13N3O
H -0.84 -1.68 1.58
N 2.78 -0.21 -1.12
H -1.48 0.16 0.07
H 1.46 1.52 2.58
H -0.11 -3.22 -0.59
C 0.05 2.33 0.73
H 0.80 -1.66 0.92
H 0.80 2.96 1.20
H -1.38 -1.16 -2.26
C -0.42 -0.03 0.20
N -0.74 3.01 -0.02
C 1.63 -0.14 -1.18
C -0.67 -2.29 -0.53
N 0.13 1.01 1.07
H -0.12 0.79 -1.80
H 2.10 0.30 1.47
C 1.21 0.65 1.99
C -0.25 -1.46 0.69
C -0.43 -1.39 -1.77
H 0.22 -1.85 -2.51
H -1.72 -2.56 -0.46
O -1.77 2.22 -0.61
C 0.17 -0.08 -1.22
H 0.87 -0.13 2.67
H -2.27 2.89 -1.08

CN(/C=N\O)[C@@H]1CCC[C@H]1C#N, C8H13N3O

Rotational constants (GHz): 1.196, 0.798, 0.644

25
C8H13N3O
C 0.16 1.10 -2.03
H -1.27 -1.31 -0.34
H -0.23 1.97 -2.55
H 1.11 0.84 -2.48
H -0.55 1.79 -0.11
H 2.35 0.08 2.05
N 0.35 -0.29 1.44
O -2.24 0.44 0.73
C -0.55 0.40 2.22
H 1.20 1.95 -0.29
H -0.75 -0.63 -3.04
H 1.54 -0.39 -0.20
C -0.80 -0.10 -2.09
C 0.34 1.33 -0.53
H 1.95 -1.61 1.68
C 0.34 -2.19 -1.31
H 1.37 -0.88 3.17
C -0.39 -0.99 -0.90
H -1.82 0.24 -1.94
H -3.14 0.76 0.77
H -0.22 0.61 3.23
N -1.76 0.79 2.01
C 0.50 -0.10 0.01
N 0.95 -3.12 -1.63
C 1.57 -0.69 2.12